Conformers (computed, gas phase, atoms numbered as in the SMILES, hydrogens last, machine-learned potential, ±0.1 kcal/mol)

**O=[N+]([O-])[C@H]1N[C@@H](Cl)C[C@H]2C[C@@H]([C@H](O)C3CCCCC3)C[C@H]21**

conformer: shape | ΔE (kcal/mol)
1: O1-N2-C4-N5 -161°; C10-C11-C12-O13 -62°; C11-C12-O13-H32 174°; C11-C12-C14-C15 -176°; N2 on C4 equatorial; Cl7 on C6 equatorial; C10 on C9 equatorial; C20 on C21 axial; C12 on C14 equatorial | 0.00
2: O1-N2-C4-N5 -35°; C10-C11-C12-O13 62°; C11-C12-O13-H32 170°; C11-C12-C14-C15 -56° | 0.56
3: O1-N2-C4-N5 -163°; C10-C11-C12-O13 44°; C11-C12-O13-H32 163°; C11-C12-C14-C15 -175°; N2 on C4 equatorial; Cl7 on C6 equatorial; C10 on C9 equatorial; C20 on C21 axial; C12 on C14 equatorial | 0.76
4: O1-N2-C4-N5 -36°; C10-C11-C12-O13 -60°; C11-C12-O13-H32 -180°; C11-C12-C14-C15 45° | 1.52
5: O1-N2-C4-N5 -162°; C10-C11-C12-O13 -54°; C11-C12-O13-H32 -67°; C11-C12-C14-C15 48°; N2 on C4 equatorial; Cl7 on C6 equatorial; C10 on C9 equatorial; C20 on C21 axial; C12 on C14 equatorial | 2.46

**O=[N+]([O-])[C@H]1N[C@@H](Cl)C[C@@H]2C[C@H]([C@@H](O)C3CCCCC3)C[C@H]21**

1: O1-N2-C4-N5 -120°; C10-C11-C12-O13 -64°; C11-C12-O13-H32 -175°; C11-C12-C14-C15 57°; N2 on C4 axial; Cl7 on C6 axial; C10 on C9 equatorial; C20 on C21 equatorial; C12 on C14 equatorial | 0.00
2: O1-N2-C4-N5 57°; C10-C11-C12-O13 36°; C11-C12-O13-H32 71°; C11-C12-C14-C15 50°; N2 on C4 axial; Cl7 on C6 axial; C10 on C9 equatorial; C20 on C21 equatorial; C12 on C14 equatorial | 2.90
3: O1-N2-C4-N5 59°; C10-C11-C12-O13 -54°; C11-C12-O13-H32 -70°; C11-C12-C14-C15 -68°; N2 on C4 axial; Cl7 on C6 axial; C10 on C9 equatorial; C20 on C21 equatorial; C12 on C14 equatorial | 3.04
4: O1-N2-C4-N5 -39°; C10-C11-C12-O13 -64°; C11-C12-O13-H32 -177°; C11-C12-C14-C15 54° | 9.61
5: O1-N2-C4-N5 -37°; C10-C11-C12-O13 -67°; C11-C12-O13-H32 84°; C11-C12-C14-C15 176°; hydrogen bond N5-H···O1 2.12 Å | 10.32

**NC(=O)/C=C/C=N/c1ccc([N+](=O)[O-])cc1**

1: H17-N1-C2-O3 -5°; N1-C2-C4-C5 -179°; C4-C5-C6-N7 -179°; C6-N7-C8-C9 -136°; C10-C11-N12-O13 -178° | 0.00
2: H17-N1-C2-O3 178°; N1-C2-C4-C5 -179°; C4-C5-C6-N7 -2°; C6-N7-C8-C9 137°; C10-C11-N12-O13 180° | 1.50
3: H17-N1-C2-O3 9°; N1-C2-C4-C5 -20°; C4-C5-C6-N7 -179°; C6-N7-C8-C9 -94°; C10-C11-N12-O13 0° | 2.03
4: H17-N1-C2-O3 159°; N1-C2-C4-C5 -26°; C4-C5-C6-N7 -7°; C6-N7-C8-C9 -46°; C10-C11-N12-O13 1° | 3.77

**NC(=O)/C=C\C=N\c1ccc([N+](=O)[O-])cc1**

1: H17-N1-C2-O3 3°; N1-C2-C4-C5 174°; C4-C5-C6-N7 178°; C6-N7-C8-C9 41°; C10-C11-N12-O13 1° | 0.00
2: H17-N1-C2-O3 162°; N1-C2-C4-C5 -50°; C4-C5-C6-N7 178°; C6-N7-C8-C9 -44°; C10-C11-N12-O13 1° | 2.74
3: H17-N1-C2-O3 -173°; N1-C2-C4-C5 -20°; C4-C5-C6-N7 17°; C6-N7-C8-C9 -137°; C10-C11-N12-O13 -1°; hydrogen bond N1-H···N7 1.88 Å | 3.24